## Conformers, calculated (isolated molecules, atoms numbered as in the SMILES, hydrogens last, ±0.4 kJ/mol)

### CC(C)(C)[C@@H]1CCN[C@H]2SCCC[C@@H]12

| conformer | shape | ΔE (kJ/mol) |
| --- | --- | --- |
| 1 | C1-C2-C5-C6 69° | 0.0 |
| 2 | C1-C2-C5-C6 -51° | 8.8 |
| 3 | C1-C2-C5-C6 175° | 20.1 |
| 4 | C1-C2-C5-C6 177° | 26.9 |
| 5 | C1-C2-C5-C6 -170° | 29.5 |

### CC(C)(C)[C@@H]1CCN[C@H]2SCCC[C@H]12

| conformer | shape | ΔE (kJ/mol) |
| --- | --- | --- |
| 1 | C1-C2-C5-C6 -68° | 0.0 |
| 2 | C1-C2-C5-C6 -48° | 6.2 |
| 3 | C1-C2-C5-C6 178° | 13.6 |
| 4 | C1-C2-C5-C6 178° | 21.0 |

### O=C=C(CC(F)(F)F)C1CC1

| conformer | shape | ΔE (kJ/mol) |
| --- | --- | --- |
| 1 | C2-C3-C4-C5 102°; C3-C4-C5-F6 58°; C2-C3-C9-C10 37° | 0.0 |
| 2 | C2-C3-C4-C5 -102°; C3-C4-C5-F6 -62°; C2-C3-C9-C10 22° | 2.9 |

### CCCC(=O)SCCO

| conformer | shape | ΔE (kJ/mol) |
| --- | --- | --- |
| 1 | C1-C2-C3-C4 -56°; C2-C3-C4-O5 104°; C3-C4-S6-C7 177°; C4-S6-C7-C8 -85°; S6-C7-C8-O9 57°; hydrogen bond O9-H···O5 2.08 Å | 0.0 |
| 2 | C1-C2-C3-C4 66°; C2-C3-C4-O5 43°; C3-C4-S6-C7 -178°; C4-S6-C7-C8 -82°; S6-C7-C8-O9 -62° | 0.5 |
| 3 | C1-C2-C3-C4 -67°; C2-C3-C4-O5 -37°; C3-C4-S6-C7 175°; C4-S6-C7-C8 -82°; S6-C7-C8-O9 -62° | 0.6 |
| 4 | C1-C2-C3-C4 66°; C2-C3-C4-O5 43°; C3-C4-S6-C7 -178°; C4-S6-C7-C8 -81°; S6-C7-C8-O9 180° | 3.2 |
| 5 | C1-C2-C3-C4 -179°; C2-C3-C4-O5 75°; C3-C4-S6-C7 174°; C4-S6-C7-C8 -79°; S6-C7-C8-O9 179° | 4.2 |

### N#Cc1ccc(CC(=O)/C=C(/O)B(O)O)cc1

| conformer | shape | ΔE (kJ/mol) |
| --- | --- | --- |
| 1 | C5-C6-C7-C8 64°; C6-C7-C8-O9 -103°; C7-C8-C10-C11 180°; C10-C11-O12-H23 180°; C10-C11-B13-O14 -180°; hydrogen bond O12-H···O14 2.01 Å; hydrogen bond O15-H···O9 1.64 Å | 0.0 |
| 2 | C5-C6-C7-C8 111°; C6-C7-C8-O9 101°; C7-C8-C10-C11 177°; C10-C11-O12-H23 180°; C10-C11-B13-O14 -180°; hydrogen bond O12-H···O14 2.02 Å; hydrogen bond O15-H···O9 1.64 Å | 0.0 |
| 3 | C5-C6-C7-C8 124°; C6-C7-C8-O9 104°; C7-C8-C10-C11 174°; C10-C11-O12-H23 2°; C10-C11-B13-O14 97° | 41.7 |

### CC(=O)Oc1cc(C(C)=O)on1

| conformer | shape | ΔE (kJ/mol) |
| --- | --- | --- |
| 1 | C1-C2-O4-C5 179°; C2-O4-C5-C6 0°; C6-C7-C8-C9 180° | 0.0 |
| 2 | C1-C2-O4-C5 -179°; C2-O4-C5-C6 -22°; C6-C7-C8-C9 0° | 6.6 |
| 3 | C1-C2-O4-C5 14°; C2-O4-C5-C6 -133°; C6-C7-C8-C9 180° | 16.3 |